# Bond dissociation enthalpy by substituent, calculated (isolated molecules, 298.15 K, machine-learned potential, ±0.5 kcal/mol)

substituent: molecule, product, bond dissociation enthalpy (kcal/mol)
- fluoro: CCC1CCN(F)CC1, CCC1[CH]CN(F)CC1 + [H], 100.4
- hydroxymethyl: CCC1CCN(CO)CC1, CCC1[CH]CN(CO)CC1 + [H], 100.5
- isopropyl: CCC1CCN(C(C)C)CC1, CCC1[CH]CN(C(C)C)CC1 + [H], 100.9
- amino: CCC1CCN(N)CC1, CCC1[CH]CN(N)CC1 + [H], 100.3
- acetyl: CCC1CCN(C(C)=O)CC1, CCC1[CH]CN(C(C)=O)CC1 + [H], 100.6
- benzyl: CCC1CCN(Cc2ccccc2)CC1, CCC1[CH]CN(Cc2ccccc2)CC1 + [H], 100.4
- vinyl: C=CN1CCC(CC)CC1, C=CN1C[CH]C(CC)CC1 + [H], 95.4
- ethynyl: C#CN1CCC(CC)CC1, C#CN1C[CH]C(CC)CC1 + [H], 100.6